**Tautomeric equilibria (calculated, isolated molecules, 298.15 K, ±0.5 kcal/mol)**

tautomer A	tautomer B	ΔH (A to B) (kcal/mol)	ΔG (A to B) (kcal/mol)
[N-]=[N+]=Nc1cccc(C=CO)c1	[N-]=[N+]=Nc1cccc(CC=O)c1	-5.7	-6.0
CSC(O)C=CC(O)=C1CCC1	CSC(O)C=CC(=O)C1CCC1	-9.1	-8.5
C#CCC(C=CC(=C)O)OC=C	C#CCC(C=CC(C)=O)OC=C	-10.8	-10.4